Tautomers, computed (isolated molecules, 298.15 K, machine-learned potential, ±2 kJ/mol)

tautomer A                    tautomer B                    ΔH (A to B) (kJ/mol)  ΔG (A to B) (kJ/mol)
CC(C)C(N)C(=O)NCC(=O)O        CC(C)C(=N)C(O)NCC(=O)O        92                    89
CC(C)C(N)C(=O)NCC(=O)O        CC(C)C(N)C(=O)NC=C(O)O        90                    91
CC(C)C(N)C(=O)NCC(=O)O        CC(C)C(=N)C(O)NC=C(O)O        199                   195
CC(C)C(N)C(=O)NCC(=O)O        CC(C)C(N)C(O)=NC=C(O)O        134                   133
CC(C)C(N)C(=O)NCC(C)(C)C      CC(C)C(N)C(O)=NCC(C)(C)C      61                    60
CC(C)C(N)C(=O)NCC(C)(C)C      CC(C)C(=N)C(O)NCC(C)(C)C      93                    93
CC(C)C(N)C(=O)NCC(C)(C)C      CC(C)C(N)=C(O)NCC(C)(C)C      115                   113
CC(C)C(N)C(=O)NCC(C)(C)C      CC(C)=C(N)C(O)NCC(C)(C)C      119                   116
CC(C)C(N)C(=O)NCC(F)(F)F      CC(C)C(=N)C(O)NCC(F)(F)F      90                    90
CC(C)C(N)C(=O)NCC(F)(F)F      CC(C)C(N)=C(O)NCC(F)(F)F      100                   101
CC(C)C(N)C(=O)NCC(F)(F)F      CC(C)C(N)C(O)=NCC(F)(F)F      52                    53
CC(C)C(N)C(=O)NCC(F)(F)F      CC(C)=C(N)C(O)NCC(F)(F)F      111                   108
CC(C)C(N)C(=O)NCC1CC1         CC(C)C(N)C(O)=NCC1CC1         57                    59
CC(C)C(N)C(=O)NCC1CC1         CC(C)C(N)=C(O)NCC1CC1         109                   110
CC(C)C(N)C(=O)NCC1CC1         CC(C)C(=N)C(O)NCC1CC1         87                    90
CC(C)C(N)C(=O)NCC1CC1         CC(C)=C(N)C(O)NCC1CC1         107                   105
CC(C)C(N)C(=O)NCF             CC(C)C(N)=C(O)NCF             98                    98
CC(C)C(N)C(=O)NCF             CC(C)C(=N)C(O)NCF             87                    85
CC(C)C(N)C(=O)NCF             CC(C)=C(N)C(O)NCF             98                    96
CC(C)C(N)C(=O)NCF             CC(C)C(N)C(O)=NCF             58                    58
CC(C)C(N)C(=O)NCN(C)C         CC(C)=C(N)C(O)NCN(C)C         97                    96
CC(C)C(N)C(=O)NCN(C)C         CC(C)C(=N)C(O)NCN(C)C         101                   103
CC(C)C(N)C(=O)NCN(C)C         CC(C)C(N)C(O)=NCN(C)C         51                    53
CC(C)C(N)C(=O)NCN(C)C         CC(C)C(N)=C(O)NCN(C)C         111                   110
CC(C)C(N)C(=O)NCS             CC(C)C(=N)C(O)NCS             93                    94
CC(C)C(N)C(=O)NCS             CC(C)=C(N)C(O)NCS             114                   109
CC(C)C(N)C(=O)NCS             CC(C)C(N)=C(O)NCS             109                   108
CC(C)C(N)C(=O)NCS             CC(C)C(N)C(O)=NCS             56                    57
CC(C)C(N)C(=O)NCS(C)(=O)=O    CC(C)=C(N)C(O)NCS(C)(=O)=O    104                   103
CC(C)C(N)C(=O)NCS(C)(=O)=O    CC(C)C(=N)C(O)NCS(C)(=O)=O    95                    96
CC(C)C(N)C(=O)NCS(C)(=O)=O    CC(C)C(N)=C(O)NCS(C)(=O)=O    109                   110
CC(C)C(N)C(=O)NCS(C)(=O)=O    CC(C)C(N)C(O)=NCS(C)(=O)=O    55                    58
CC(C)C(N)C(=O)NC[N+](=O)[O-]  CC(C)C(N)=C(O)NC[N+](=O)[O-]  102                   101
CC(C)C(N)C(=O)NC[N+](=O)[O-]  CC(C)=C(N)C(O)NC[N+](=O)[O-]  99                    96
CC(C)C(N)C(=O)NC[N+](=O)[O-]  CC(C)C(N)C(=O)NC=[N+]([O-])O  57                    56
CC(C)C(N)C(=O)NC[N+](=O)[O-]  CC(C)C(N)=C(O)NC=[N+]([O-])O  145                   142
CC(C)CNC(=O)C(N)C(F)(F)F      CC(C)CNC(O)=C(N)C(F)(F)F      74                    76
CC(C)CNC(=O)C(N)C(F)(F)F      CC(C)CNC(O)C(=N)C(F)(F)F      111                   113
CC(C)CNC(=O)C(N)C(F)(F)F      CC(C)CN=C(O)C(N)C(F)(F)F      58                    59
CC(C)CNC(=O)C(N)C(N)=O        CC(C)CN=C(O)C(N)=C(N)O        105                   108
CC(C)CNC(=O)C(N)C(N)=O        CC(C)CN=C(O)C(N)C(=N)O        104                   106
CC(C)CNC(=O)C(N)C(N)=O        CC(C)CNC(O)=C(N)C(N)=O        54                    55
CC(C)CNC(=O)C(N)C(N)=O        CC(C)CN=C(O)C(=N)C(N)O        151                   153
CC(C)CNC(=O)C(N)C1CC1         CC(C)CN=C(O)C(N)C1CC1         55                    56
CC(C)CNC(=O)C(N)C1CC1         CC(C)CNC(O)=C(N)C1CC1         109                   110
CC(C)CNC(=O)C(N)C1CC1         CC(C)CNC(O)C(=N)C1CC1         88                    90
CC(C)CNC(=O)C(N)C1CC1         CC(C)CNC(O)C(N)=C1CC1         149                   149